Effects of one substituent (computed, gas phase, 298.15 K, ±2 kJ/mol)

**Bond dissociation enthalpy**

substituent: molecule; product; bond dissociation enthalpy (kJ/mol)
dihydroxyboryl: O=C(O)C(Nc1cccs1)B(O)O; O=C(O)C([N]c1cccs1)B(O)O + [H]; 311
carbamoyl: NC(=O)C(Nc1cccs1)C(=O)O; NC(=O)C([N]c1cccs1)C(=O)O + [H]; 338
methylthio: CSC(Nc1cccs1)C(=O)O; CSC([N]c1cccs1)C(=O)O + [H]; 338
cyano: N#CC(Nc1cccs1)C(=O)O; N#CC([N]c1cccs1)C(=O)O + [H]; 340
carboxy: O=C(O)C(Nc1cccs1)C(=O)O; O=C(O)C([N]c1cccs1)C(=O)O + [H]; 357

substituent: molecule; product; bond dissociation enthalpy (kJ/mol)
2-furyl: NC(Cc1ccccc1)Cc1ccco1; [NH]C(Cc1ccccc1)Cc1ccco1 + [H]; 421
isopropyl: CC(C)CC(N)Cc1ccccc1; CC(C)CC([NH])Cc1ccccc1 + [H]; 422
H: CC(N)Cc1ccccc1; CC([NH])Cc1ccccc1 + [H]; 422
hydroxymethyl: NC(CCO)Cc1ccccc1; [NH]C(CCO)Cc1ccccc1 + [H]; 425
bromo: NC(CBr)Cc1ccccc1; [NH]C(CBr)Cc1ccccc1 + [H]; 427

**Deprotonation enthalpy**

substituent: molecule; product; deprotonation enthalpy (kJ/mol)
acetyl: CC(=O)CCCCCCN; CC(=O)[CH-]CCCCCN; 1518
methoxycarbonyl: COC(=O)CCCCCCN; COC(=O)[CH-]CCCCCN; 1528
carboxy: NCCCCCCC(=O)O; NCCCCC[CH-]C(=O)O; 1534
carbamoyl: NCCCCCCC(N)=O; NCCCCC[CH-]C(N)=O; 1542
cyano: N#CCCCCCCN; N#C[CH-]CCCCCN; 1565